Distorted molecules, computed positions (Å), displacements from the relaxed shape (Å), forces (eV/Å, ±0.009) and work on the way back, half of force times distance (eV). Atoms in the order of the SMILES, hydrogens last

## C=C(CO/C=C\C#CC)[C@@H]1CO1

24
positions, displacements, forces, work
C -1.044 -2.715 1.430 0.000 0.000 0.000 -0.052 -0.035 -0.054 0.000
C -0.654 -1.442 1.513 0.000 0.000 0.000 0.422 -0.520 0.029 0.000
C -1.620 -0.307 1.664 0.000 0.000 0.000 0.050 0.140 0.031 0.000
O -1.432 0.659 0.628 0.000 0.000 0.000 0.051 0.019 0.060 0.000
C -1.822 0.230 -0.595 0.000 0.000 0.000 -0.037 -0.033 -0.060 0.000
C -1.222 0.639 -1.720 0.000 0.000 0.000 0.012 0.001 -0.016 0.000
C -0.070 1.472 -1.745 0.000 0.000 0.000 -0.028 -0.009 0.016 0.000
C 0.920 2.164 -1.787 0.000 0.000 0.000 0.022 0.006 -0.004 0.000
C 2.110 3.007 -1.832 0.000 0.000 0.000 -0.028 0.016 0.013 0.000
C 0.772 -1.043 1.432 0.000 0.000 0.000 1.562 -1.404 -1.157 0.000
C 1.497 -1.083 0.160 0.000 0.000 0.000 0.791 -2.338 1.762 0.000
O 2.004 -2.381 1.096 0.284 -0.309 -0.078 -3.116 4.570 -0.831 1.116
H -0.316 -3.506 1.335 0.000 0.000 0.000 0.032 0.022 0.028 0.000
H -2.093 -2.976 1.463 0.000 0.000 0.000 -0.023 0.023 -0.003 0.000
H -1.445 0.241 2.588 0.000 0.000 0.000 -0.010 0.007 0.013 0.000
H -2.650 -0.673 1.660 0.000 0.000 0.000 0.031 -0.046 -0.004 0.000
H -2.671 -0.445 -0.617 0.000 0.000 0.000 0.001 0.013 -0.005 0.000
H -1.641 0.308 -2.660 0.000 0.000 0.000 0.002 -0.004 0.012 0.000
H 1.866 4.032 -1.555 0.000 0.000 0.000 0.004 -0.013 -0.006 0.000
H 2.869 2.643 -1.142 0.000 0.000 0.000 0.010 -0.004 0.001 0.000
H 2.536 3.018 -2.834 0.000 0.000 0.000 0.009 -0.001 -0.005 0.000
H 1.096 -0.310 2.165 0.000 0.000 0.000 0.316 -0.391 0.078 0.000
H 2.320 -0.402 -0.008 0.000 0.000 0.000 -0.045 -0.030 0.043 0.000
H 0.973 -1.439 -0.717 0.000 0.000 0.000 0.025 0.009 0.059 0.000

Sum of the work: 1.116 eV. Energy above the relaxed shape: 1.568 eV

## NC[C@@H](Cl)CCCC(=O)O

22
positions, displacements, forces, work
N 1.183 -0.185 -3.450 0.002 -0.029 -0.029 -0.021 1.751 2.138 0.056
C 0.692 -0.348 -2.064 -0.016 0.015 -0.006 0.692 -1.070 -0.697 0.011
C 0.409 0.962 -1.419 0.013 -0.004 -0.014 -0.614 0.457 0.296 0.007
Cl -1.072 1.697 -2.227 -0.036 -0.004 0.006 0.469 -0.111 0.184 0.008
C 0.175 0.872 0.081 0.024 -0.019 -0.010 -2.249 1.564 0.364 0.044
C -1.010 -0.036 0.529 -0.015 -0.021 0.008 1.124 0.190 -0.831 0.014
C -1.136 -0.058 2.019 0.013 -0.006 -0.013 -0.700 0.275 1.386 0.014
C -0.031 -0.812 2.718 0.007 -0.009 0.004 -0.316 0.152 0.212 0.001
O 0.813 -1.472 2.178 0.001 -0.015 0.010 0.204 -0.114 -0.051 -0.001
O -0.100 -0.693 4.074 0.005 -0.013 0.019 -1.192 0.872 -1.159 0.020
H 0.448 0.227 -3.967 0.015 -0.003 0.016 -0.680 0.344 -0.841 0.012
H 1.418 -1.044 -3.832 -0.020 -0.004 0.007 0.386 -1.815 -0.853 0.003
H 1.503 -0.828 -1.487 -0.009 -0.003 -0.007 -0.383 0.114 -0.134 -0.002
H -0.197 -0.993 -2.028 -0.029 0.022 -0.041 0.148 0.100 0.216 0.005
H 1.218 1.650 -1.625 0.008 -0.006 -0.008 0.039 0.167 -0.122 0.000
H 1.053 0.529 0.549 -0.028 -0.010 0.004 1.259 -0.378 0.482 0.015
H -0.059 1.926 0.487 -0.029 0.024 0.026 0.498 -1.439 -0.656 0.033
H -1.899 0.353 0.053 0.026 0.010 -0.024 -0.343 -0.095 0.044 0.005
H -0.823 -1.054 0.182 0.008 -0.023 0.019 -0.156 0.061 -0.065 0.002
H -1.153 0.961 2.453 0.035 0.008 -0.006 -0.006 -0.411 -0.228 0.001
H -2.086 -0.527 2.375 -0.007 0.012 0.049 0.613 0.284 -0.375 0.010
H 0.605 -1.215 4.400 -0.016 -0.008 -0.011 1.229 -0.898 0.688 0.010

Sum of the work: 0.269 eV. Energy above the relaxed shape: 0.270 eV

## Fc1ccc([C@@H]2C[C@@H]2Cl)cc1

19
positions, displacements, forces, work
F -2.475 3.142 -0.727 0.025 -0.015 -0.007 -1.764 1.875 -0.653 0.034
C -1.600 2.243 -0.482 -0.003 0.045 -0.025 3.167 -3.413 1.550 0.101
C -1.357 1.854 0.906 -0.014 -0.011 0.043 -0.392 1.621 -5.049 0.115
C -0.373 0.952 1.085 0.039 0.082 -0.041 1.876 -3.058 2.040 0.131
C 0.334 0.260 0.066 0.079 0.044 -0.023 -2.197 1.321 -1.290 0.043
C 1.289 -0.831 0.381 0.027 0.003 -0.025 -1.980 -0.073 -0.306 0.023
C 1.385 -2.040 -0.474 -0.023 0.017 -0.012 0.423 -0.463 0.559 0.012
C 0.778 -2.196 0.882 -0.067 -0.009 -0.033 3.641 -0.182 2.583 0.164
Cl -0.874 -2.565 1.081 -0.019 -0.008 -0.023 -0.607 -0.032 0.020 -0.006
C -0.076 0.591 -1.295 -0.049 0.010 -0.070 2.508 -1.120 3.841 0.201
C -0.892 1.605 -1.578 0.064 0.029 -0.068 -1.820 1.054 7.005 0.281
H -1.874 2.388 1.631 0.001 0.016 -0.023 -0.759 0.488 1.400 0.013
H -0.212 0.576 2.141 -0.001 -0.009 -0.009 0.078 0.623 -1.208 -0.003
H 2.187 -0.534 0.830 0.013 -0.070 -0.029 1.069 0.383 0.678 0.016
H 0.639 -2.166 -1.213 -0.061 -0.003 0.058 -0.247 0.010 -0.984 0.021
H 2.380 -2.426 -0.635 -0.013 0.030 0.014 -0.188 -0.259 -0.259 0.004
H 1.501 -2.616 1.765 0.062 0.034 0.078 -2.128 0.790 -2.308 0.143
H 0.481 0.120 -2.020 -0.002 0.037 0.018 0.816 -1.103 -1.861 0.038
H -1.196 1.858 -2.452 -0.011 -0.010 0.072 -1.495 1.540 -5.755 0.207

Sum of the work: 1.538 eV. Energy above the relaxed shape: 1.559 eV

## CP(C)(=O)CB(O)O

18
positions, displacements, forces, work
C -0.996 1.158 1.819 -0.072 0.024 0.017 4.151 0.072 -1.116 0.158
P -0.162 -0.074 0.750 0.099 0.088 0.000 -2.741 -4.336 1.640 0.326
C -1.592 -0.920 -0.092 0.086 -0.093 0.043 -0.245 4.115 -3.821 0.284
O 0.551 -1.213 1.451 0.049 -0.017 -0.048 -0.099 1.663 0.105 0.019
C 0.793 0.608 -0.469 0.028 -0.018 0.027 1.293 3.001 -2.286 0.040
B 1.655 -0.396 -1.358 0.033 0.055 -0.042 -0.785 -3.702 5.772 0.236
O 1.939 -0.245 -2.577 -0.058 -0.017 0.033 1.364 0.765 -4.819 0.126
O 2.053 -1.657 -0.815 0.029 -0.051 -0.060 -0.564 1.856 0.774 0.079
H -1.509 1.859 1.259 -0.056 -0.027 0.040 -0.825 1.534 -1.324 0.024
H -1.668 0.711 2.431 -0.062 0.021 -0.096 -1.710 -1.627 2.049 0.062
H -0.165 1.641 2.369 -0.063 0.037 0.029 -0.687 -0.126 0.005 -0.019
H -2.255 -1.333 0.588 0.092 -0.024 0.012 -1.138 -0.772 1.412 0.035
H -1.313 -1.670 -0.886 0.016 -0.096 -0.040 -0.068 0.948 0.903 0.064
H -2.319 0.092 -0.728 -0.100 0.136 -0.061 2.084 -3.100 1.758 0.369
H 1.499 1.315 0.011 0.026 0.053 -0.035 -0.083 -0.282 -0.042 0.008
H 0.204 1.279 -1.158 0.036 -0.001 -0.022 0.265 -0.614 0.698 0.003
H 1.746 0.565 -3.034 0.055 -0.046 -0.082 -0.178 0.199 0.028 0.011
H 1.834 -1.752 0.167 0.154 -0.054 0.015 -0.034 0.405 -1.734 0.027

Sum of the work: 1.850 eV. Energy above the relaxed shape: 2.054 eV

## CCC#CCCl

13
positions, displacements, forces, work
C 0.412 -1.059 1.917 -0.087 0.033 0.054 3.762 -1.178 -2.498 0.251
C 0.127 0.335 1.466 0.000 0.000 0.000 -0.760 0.732 0.263 0.000
C -0.155 0.456 0.037 0.000 0.000 0.000 0.021 -0.122 -0.014 0.000
C -0.370 0.522 -1.148 0.000 0.000 0.000 0.017 0.000 0.057 0.000
C -0.622 0.611 -2.573 0.000 0.000 0.000 0.008 0.012 -0.013 0.000
Cl 0.887 0.428 -3.527 0.000 0.000 0.000 -0.009 0.001 0.001 0.000
H 1.385 -1.420 1.322 0.000 0.000 0.000 -1.893 0.634 1.189 0.000
H -0.311 -1.780 1.631 0.000 0.000 0.000 -0.963 -0.410 0.008 0.000
H 0.705 -1.147 2.930 0.000 0.000 0.000 -0.140 0.084 1.091 0.000
H -0.749 0.664 2.028 0.000 0.000 0.000 -0.060 0.360 -0.125 0.000
H 0.937 1.018 1.723 0.000 0.000 0.000 0.020 -0.106 0.035 0.000
H -1.293 -0.173 -2.909 0.000 0.000 0.000 -0.004 -0.011 0.005 0.000
H -1.039 1.577 -2.842 0.000 0.000 0.000 0.000 0.007 0.003 0.000

Sum of the work: 0.251 eV. Energy above the relaxed shape: 0.275 eV

## CSCC(N)=S

13
positions, displacements, forces, work
C -0.246 -0.014 1.909 0.137 0.053 0.019 -1.724 -4.416 -1.251 0.247
S 1.011 0.959 1.060 0.263 -0.083 0.031 -1.953 0.980 0.926 0.283
C 1.152 0.075 -0.426 -0.022 0.112 -0.073 -7.489 -12.555 8.542 0.932
C 0.002 -0.516 -1.406 -0.035 -0.155 -0.103 2.507 7.072 5.182 0.859
N -0.780 0.504 -1.568 0.067 -0.120 -0.084 -5.871 3.941 -2.291 0.337
S 0.099 -1.898 -1.942 0.127 -0.088 0.134 0.017 -6.991 -3.155 -0.097
H 0.133 -1.212 2.155 -0.002 -0.236 -0.032 -0.697 3.411 -0.639 0.392
H -0.535 0.443 2.852 0.197 -0.011 0.075 0.053 0.071 -0.153 0.001
H -1.301 -0.281 1.223 -0.067 0.035 -0.037 3.043 1.212 1.822 0.114
H 1.720 -1.067 0.095 0.121 -0.098 0.085 -1.455 3.075 -2.144 0.330
H 1.763 0.502 -0.871 -0.183 0.013 0.046 10.170 6.735 -7.880 1.068
H -1.664 0.457 -2.301 -0.049 -0.023 -0.188 3.072 -0.005 2.624 0.322
H -0.777 1.392 -0.929 0.023 -0.055 -0.025 0.328 -2.531 -1.581 -0.093

Sum of the work: 4.695 eV. Energy above the relaxed shape: 4.781 eV